## Calculated tautomeric equilibria (gas phase, 298.15 K, machine-learned potential, ±0.02 eV)

| tautomer A | tautomer B | ΔH (A to B) (eV) | ΔG (A to B) (eV) | B at equilibrium (%) |
| --- | --- | --- | --- | --- |
| CC(=O)COC(=O)NCF | CC(O)=COC(=O)NCF | 0.446 | 0.459 | <1 |
| CC(=O)COC(=O)NCF | CC(O)=COC(O)=NCF | 1.220 | 1.239 | <1 |
| CC(=O)COC(=O)NCF | CC(=O)COC(O)=NCF | 0.834 | 0.847 | <1 |
| CC(=O)COC(=O)NCF | C=C(O)COC(O)=NCF | 1.283 | 1.334 | <1 |
| CC(=O)COC(=O)NCNC(C)=O | C=C(O)COC(O)=NCNC(=C)O | 2.454 | 2.523 | <1 |
| CC(=O)COC(=O)NCNC(C)=O | C=C(O)NCNC(=O)OC=C(C)O | 1.572 | 1.611 | <1 |
| CC(=O)COC(=O)NCNC(C)=O | C=C(O)COC(O)=NCNC(C)=O | 1.063 | 1.136 | <1 |
| CC(=O)COC(=O)NCNC(C)=O | C=C(O)COC(=O)NCNC(C)=O | 0.434 | 0.449 | <1 |
| CC(=O)COC(=O)NCO | CC(O)=COC(=O)NCO | 0.517 | 0.528 | <1 |
| CC(=O)COC(=O)NCO | C=C(O)COC(O)=NCO | 1.244 | 1.289 | <1 |
| CC(=O)COC(=O)NCO | CC(=O)COC(O)=NCO | 0.860 | 0.856 | <1 |
| CC(=O)COC(=O)NCO | CC(O)=COC(O)=NCO | 1.242 | 1.249 | <1 |
| CC(=O)COC(=O)NCS | CC(O)=COC(=O)NCS | 0.400 | 0.408 | <1 |
| CC(=O)COC(=O)NCS | C=C(O)COC(O)=NCS | 1.271 | 1.307 | <1 |
| CC(=O)COC(=O)NCS | C=C(O)COC(=O)NCS | 0.395 | 0.441 | <1 |
| CC(=O)COC(=O)NCS | CC(O)=COC(O)=NCS | 1.252 | 1.286 | <1 |